**Deprotonation enthalpies, computed (gas phase, 298.15 K, from a machine-learned potential, ±0.6 kcal/mol)**

**CSCC(=O)N(C)CC(=O)O**

ion formed: atom, deprotonation enthalpy (kcal/mol)
- CSCC(=O)N(C)CC(=O)[O-]: O, 332.9
- CS[CH-]C(=O)N(C)CC(=O)O: C, 346.2
- CSCC(=O)N(C)[CH-]C(=O)O: C, 352.6

**CC(=O)OC1CC(C(C)=O)C(=O)O1**

- CC(=O)OC1C[C-](C(C)=O)C(=O)O1: C, 333.4
- [CH2-]C(=O)C1CC(OC(C)=O)OC1=O: C, 351.9
- [CH2-]C(=O)OC1CC(C(C)=O)C(=O)O1: C, 356.3

**Cc1ccc(-c2cc[nH]n2)cc1**

- Cc1ccc(-c2cc[n-]n2)cc1: N, 347.8

**CC(O)=CCC(=O)O**

- CC(O)=CCC(=O)[O-]: O, 331.8
- CC([O-])=CCC(=O)O: O, 332.4
- CC(O)=C[CH-]C(=O)O: C, 350.8

**C#CCC(C)(C)Cc1ccccc1**

- [C-]#CCC(C)(C)Cc1ccccc1: C, 374.8

**COc1cccc(NCC(C)=O)c1**

- COc1cccc(N[CH-]C(C)=O)c1: C, 354.6
- [CH2-]C(=O)CNc1cccc(OC)c1: C, 356.4
- COc1cccc([N-]CC(C)=O)c1: N, 356.9

**C=Cc1cc(C#N)cc(O)n1**

- C=Cc1cc(C#N)cc([O-])n1: O, 333.3

**CC(=O)C=CC(C=O)Oc1ccccc1**

- CC(=O)C=C[C-](C=O)Oc1ccccc1: C, 325.0
- [CH2-]C(=O)C=CC(C=O)Oc1ccccc1: C, 349.9